# Computed bonds broken and formed (isolated molecules, 298.15 K, bond dissociation enthalpies in kcal/mol, ±0.5 kcal/mol)

C#CCOC(=O)CN + [H][H] (hydrogen) -> C#CCOC=O + CN (methylamine)
Broken: C-C in C#CCOC(=O)CN 87.2, H-H in [H][H] (hydrogen) 104.1
Formed: C-H in C#CCOC=O 99.5, C-H in CN (methylamine) 92.7
ΔH = 191.3 - 192.2 = -0.9 kcal/mol

C#CCOC(=O)CNC(C)=O + Br (hydrogen bromide) -> CC(=O)Br + C#CCOC(=O)CN
Broken: C-N in C#CCOC(=O)CNC(C)=O 96.7, Br-H in Br (hydrogen bromide) 87.2
Formed: C-Br in CC(=O)Br 69.3, N-H in C#CCOC(=O)CN 100.8
ΔH = 183.9 - 170.1 = 13.8 kcal/mol